Conformers (calculated, isolated molecules, atoms numbered as in the SMILES, hydrogens last, ±0.1 kcal/mol)

CS[C@@]1(C(F)F)C[C@@H](NC(=O)c2ncns2)S[C@H]1S(N)(=O)=O

| conformer | shape | ΔE (kcal/mol) |
| --- | --- | --- |
| 1 | C1-S2-C3-C4 55°; S2-C3-C4-F5 166°; C7-C8-N9-C10 58°; C8-N9-C10-O11 -6°; N9-C10-C12-N13 0°; hydrogen bond N20-H···O11 2.01 Å | 0.00 |
| 2 | C1-S2-C3-C4 56°; S2-C3-C4-F5 46°; C7-C8-N9-C10 -156°; C8-N9-C10-O11 12°; N9-C10-C12-N13 7° | 1.52 |
| 3 | C1-S2-C3-C4 -81°; S2-C3-C4-F5 -61°; C7-C8-N9-C10 -148°; C8-N9-C10-O11 6°; N9-C10-C12-N13 4°; hydrogen bond N9-H···O22 2.24 Å | 1.54 |
| 4 | C1-S2-C3-C4 56°; S2-C3-C4-F5 49°; C7-C8-N9-C10 -128°; C8-N9-C10-O11 5°; N9-C10-C12-N13 2° | 2.43 |
| 5 | C1-S2-C3-C4 49°; S2-C3-C4-F5 162°; C7-C8-N9-C10 -139°; C8-N9-C10-O11 7°; N9-C10-C12-N13 2° | 3.27 |

CS[C@@]1(C(F)F)C[C@H](NC(=O)c2ncns2)S[C@@H]1S(N)(=O)=O

| conformer | shape | ΔE (kcal/mol) |
| --- | --- | --- |
| 1 | C1-S2-C3-C4 87°; S2-C3-C4-F5 59°; C7-C8-N9-C10 147°; C8-N9-C10-O11 -7°; N9-C10-C12-N13 -4° | 0.00 |
| 2 | C1-S2-C3-C4 -50°; S2-C3-C4-F5 -46°; C7-C8-N9-C10 144°; C8-N9-C10-O11 -7°; N9-C10-C12-N13 -4°; hydrogen bond N9-H···O21 2.30 Å | 1.21 |
| 3 | C1-S2-C3-C4 86°; S2-C3-C4-F5 -73°; C7-C8-N9-C10 139°; C8-N9-C10-O11 -7°; N9-C10-C12-N13 -5° | 2.26 |
| 4 | C1-S2-C3-C4 -84°; S2-C3-C4-F5 173°; C7-C8-N9-C10 94°; C8-N9-C10-O11 0°; N9-C10-C12-N13 1° | 2.47 |
| 5 | C1-S2-C3-C4 51°; S2-C3-C4-F5 48°; C7-C8-N9-C10 137°; C8-N9-C10-O11 -5°; N9-C10-C12-N13 -1° | 4.08 |

CS[C@@]1(C(F)F)C[C@H](NC(=O)c2ncns2)S[C@H]1S(N)(=O)=O

| conformer | shape | ΔE (kcal/mol) |
| --- | --- | --- |
| 1 | C1-S2-C3-C4 -81°; S2-C3-C4-F5 67°; C7-C8-N9-C10 91°; C8-N9-C10-O11 0°; N9-C10-C12-N13 1° | 0.00 |
| 2 | C1-S2-C3-C4 -82°; S2-C3-C4-F5 74°; C7-C8-N9-C10 79°; C8-N9-C10-O11 1°; N9-C10-C12-N13 0° | 1.98 |
| 3 | C1-S2-C3-C4 -79°; S2-C3-C4-F5 -174°; C7-C8-N9-C10 112°; C8-N9-C10-O11 -3°; N9-C10-C12-N13 2° | 2.41 |
| 4 | C1-S2-C3-C4 -164°; S2-C3-C4-F5 70°; C7-C8-N9-C10 124°; C8-N9-C10-O11 -5°; N9-C10-C12-N13 -1° | 2.41 |
| 5 | C1-S2-C3-C4 -83°; S2-C3-C4-F5 -57°; C7-C8-N9-C10 75°; C8-N9-C10-O11 -3°; N9-C10-C12-N13 -1° | 3.12 |

CS[C@@]1(C(F)F)CCC[C@@H](CCC[C@@]2(C)c3nnoc3C[C@H]2S)C1

| conformer | shape | ΔE (kcal/mol) |
| --- | --- | --- |
| 1 | C1-S2-C3-C4 -79°; S2-C3-C4-F5 173°; C9-C10-C11-C12 64°; C10-C11-C12-C13 89°; C11-C12-C13-C14 -155°; S2 on C3 equatorial; C4 on C3 axial; C11 on C10 equatorial | 0.00 |
| 2 | C1-S2-C3-C4 166°; S2-C3-C4-F5 -179°; C9-C10-C11-C12 -177°; C10-C11-C12-C13 48°; C11-C12-C13-C14 74°; S2 on C3 equatorial; C4 on C3 axial; C11 on C10 equatorial | 1.10 |
| 3 | C1-S2-C3-C4 80°; S2-C3-C4-F5 178°; C9-C10-C11-C12 -170°; C10-C11-C12-C13 177°; C11-C12-C13-C14 166° | 1.85 |
| 4 | C1-S2-C3-C4 77°; S2-C3-C4-F5 56°; C9-C10-C11-C12 -63°; C10-C11-C12-C13 -178°; C11-C12-C13-C14 63°; S2 on C3 equatorial; C4 on C3 axial; C11 on C10 equatorial | 2.33 |

CS[C@@]1(C(F)F)CCC[C@@H](CCC[C@]2(C)c3nnoc3C[C@@H]2S)C1

| conformer | shape | ΔE (kcal/mol) |
| --- | --- | --- |
| 1 | C1-S2-C3-C4 76°; S2-C3-C4-F5 -65°; C9-C10-C11-C12 176°; C10-C11-C12-C13 53°; C11-C12-C13-C14 -177°; S2 on C3 equatorial; C4 on C3 axial; C11 on C10 equatorial | 0.00 |
| 2 | C1-S2-C3-C4 78°; S2-C3-C4-F5 -71°; C9-C10-C11-C12 -137°; C10-C11-C12-C13 -60°; C11-C12-C13-C14 171°; S2 on C3 equatorial; C4 on C3 axial; C11 on C10 equatorial | 0.42 |
| 3 | C1-S2-C3-C4 77°; S2-C3-C4-F5 -63°; C9-C10-C11-C12 -95°; C10-C11-C12-C13 60°; C11-C12-C13-C14 173°; S2 on C3 equatorial; C4 on C3 axial; C11 on C10 equatorial | 2.90 |
| 4 | C1-S2-C3-C4 168°; S2-C3-C4-F5 -67°; C9-C10-C11-C12 -64°; C10-C11-C12-C13 -55°; C11-C12-C13-C14 -63°; S2 on C3 equatorial; C4 on C3 axial; C11 on C10 equatorial | 3.66 |
| 5 | C1-S2-C3-C4 -78°; S2-C3-C4-F5 69°; C9-C10-C11-C12 -60°; C10-C11-C12-C13 84°; C11-C12-C13-C14 59°; S2 on C3 equatorial; C4 on C3 axial; C11 on C10 equatorial | 3.97 |

CS[C@@]1(C(N)=O)[C@@H](C)[C@H](C=O)[C@@](Br)([N+](=O)[O-])C[C@@]1(Br)OC(F)(F)F

| conformer | shape | ΔE (kcal/mol) |
| --- | --- | --- |
| 1 | C1-S2-C3-C4 52°; S2-C3-C4-N5 31°; C3-C4-N5-H28 165°; C7-C9-C10-O11 47°; C9-C12-N14-O15 152°; S2 on C3 equatorial; C4 on C3 axial; C8 on C7 axial; C10 on C9 axial; Br13 on C12 equatorial; N14 on C12 axial; Br19 on C18 equatorial; O20 on C18 axial | 0.00 |
| 2 | C1-S2-C3-C4 -71°; S2-C3-C4-N5 -4°; C3-C4-N5-H28 -16°; C7-C9-C10-O11 45°; C9-C12-N14-O15 153°; S2 on C3 equatorial; C4 on C3 axial; C8 on C7 axial; C10 on C9 axial; Br13 on C12 equatorial; N14 on C12 axial; Br19 on C18 equatorial; O20 on C18 axial | 0.25 |
| 3 | C1-S2-C3-C4 -42°; S2-C3-C4-N5 -46°; C3-C4-N5-H28 -169°; C7-C9-C10-O11 93°; C9-C12-N14-O15 -41°; S2 on C3 axial; C4 on C3 equatorial; C8 on C7 equatorial; C10 on C9 equatorial; Br13 on C12 axial; N14 on C12 equatorial; Br19 on C18 axial; O20 on C18 equatorial; hydrogen bond N5-H···O20 2.19 Å | 0.82 |
| 4 | C1-S2-C3-C4 72°; S2-C3-C4-N5 1°; C3-C4-N5-H28 10°; C7-C9-C10-O11 -24°; C9-C12-N14-O15 -15° | 2.94 |
| 5 | C1-S2-C3-C4 49°; S2-C3-C4-N5 -63°; C3-C4-N5-H28 -169°; C7-C9-C10-O11 -14°; C9-C12-N14-O15 -9°; S2 on C3 axial; C4 on C3 equatorial; C8 on C7 equatorial; C10 on C9 equatorial; Br13 on C12 axial; N14 on C12 equatorial; Br19 on C18 axial; O20 on C18 equatorial; hydrogen bond N5-H···O20 2.06 Å | 3.13 |